Effects of one substituent (computed, isolated molecules, 298.15 K, machine-learned potential, ±2 kJ/mol)

**Bond dissociation enthalpy**

| substituent | molecule | product | bond dissociation enthalpy (kJ/mol) |
| --- | --- | --- | --- |
| cyano | CC(C)(C)CC(=O)CC#N | CC(C)(C)CC(=O)[CH]C#N + [H] | 371.5 |
| methyl | CCC(=O)CC(C)(C)C | C[CH]C(=O)CC(C)(C)C + [H] | 380.1 |
| phenyl | CC(C)(C)CC(=O)Cc1ccccc1 | CC(C)(C)CC(=O)[CH]c1ccccc1 + [H] | 351.7 |
| bromo | CC(C)(C)CC(=O)CBr | CC(C)(C)CC(=O)[CH]Br + [H] | 380.0 |
| benzyl | CC(C)(C)CC(=O)CCc1ccccc1 | CC(C)(C)CC(=O)[CH]Cc1ccccc1 + [H] | 383.9 |

| substituent | molecule | product | bond dissociation enthalpy (kJ/mol) |
| --- | --- | --- | --- |
| methylthio | CSc1ccccn1 | CSc1[c]cccn1 + [H] | 474.9 |
| carboxy | O=C(O)c1ccccn1 | O=C(O)c1[c]cccn1 + [H] | 484.7 |
| tert-butyl | CC(C)(C)c1ccccn1 | CC(C)(C)c1[c]cccn1 + [H] | 467.2 |
| amino | Nc1ccccn1 | Nc1[c]cccn1 + [H] | 472.2 |
| nitro | O=[N+]([O-])c1ccccn1 | O=[N+]([O-])c1[c]cccn1 + [H] | 482.2 |

**Deprotonation enthalpy**

| substituent | molecule | product | deprotonation enthalpy (kJ/mol) |
| --- | --- | --- | --- |
| methoxycarbonyl | COC(=O)CC#CCC(F)(F)F | COC(=O)[CH-]C#CCC(F)(F)F | 1457.2 |
| formyl | O=CCC#CCC(F)(F)F | O=C[CH-]C#CCC(F)(F)F | 1428.6 |
| nitro | O=[N+]([O-])CC#CCC(F)(F)F | O=[N+]([O-])[CH-]C#CCC(F)(F)F | 1404.9 |
| cyano | N#CCC#CCC(F)(F)F | N#C[CH-]C#CCC(F)(F)F | 1440.0 |
| acetyl | CC(=O)CC#CCC(F)(F)F | CC(=O)[CH-]C#CCC(F)(F)F | 1443.8 |